# Effects of one substituent (computed, gas phase, 298.15 K, ±0.5 kcal/mol)

## Bond dissociation enthalpy

substituent,molecule,product,bond dissociation enthalpy (kcal/mol)
amino,C#CCC(C)CN,C#CC[CH]C + [CH2]N,82.3
mercapto,C#CCC(C)CS,C#CC[CH]C + [CH2]S,83.9
methoxycarbonyl,C#CCC(C)CC(=O)OC,C#CC[CH]C + [CH2]C(=O)OC,86.5
carboxy,C#CCC(C)CC(=O)O,C#CC[CH]C + [CH2]C(=O)O,86.5
hydroxy,C#CCC(C)CO,C#CC[CH]C + [CH2]O,86.7
methoxy,C#CCC(C)COC,C#CC[CH]C + [CH2]OC,87.0
carbamoyl,C#CCC(C)CC(N)=O,C#CC[CH]C + [CH2]C(N)=O,87.4
hydroxymethyl,C#CCC(C)CCO,C#CC[CH]C + [CH2]CO,89.5
H,C#CCC(C)C,C#CC[CH]C + [CH3],89.6
benzyl,C#CCC(C)CCc1ccccc1,C#CC[CH]C + [CH2]Cc1ccccc1,89.8
bromo,C#CCC(C)CBr,C#CC[CH]C + [CH2]Br,90.2
trifluoromethyl,C#CCC(C)CC(F)(F)F,C#CC[CH]C + [CH2]C(F)(F)F,92.0

## Deprotonation enthalpy

substituent,molecule,product,deprotonation enthalpy (kcal/mol)
methylsulfonyl,CS(=O)(=O)CSSCC(=O)O,CS(=O)(=O)CSS[CH-]C(=O)O,332.7
4-nitrophenyl,O=C(O)CSSCc1ccc([N+](=O)[O-])cc1,O=C(O)[CH-]SSCc1ccc([N+](=O)[O-])cc1,335.8
methylsulfinyl,CS(=O)CSSCC(=O)O,CS(=O)CSS[CH-]C(=O)O,338.0
isopropyl,CC(C)CSSCC(=O)O,CC(C)CSS[CH-]C(=O)O,344.6
H,CSSCC(=O)O,CSS[CH-]C(=O)O,344.6
methyl,CCSSCC(=O)O,CCSS[CH-]C(=O)O,346.2

substituent,molecule,product,deprotonation enthalpy (kcal/mol)
formyl,O=CCC(=O)Cl,O=C[CH-]C(=O)Cl,321.9
4-pyridyl,O=C(Cl)Cc1ccncc1,O=C(Cl)[CH-]c1ccncc1,327.5
carbamoyl,NC(=O)CC(=O)Cl,NC(=O)[CH-]C(=O)Cl,327.5
4-fluorophenyl,O=C(Cl)Cc1ccc(F)cc1,O=C(Cl)[CH-]c1ccc(F)cc1,333.6
difluoromethyl,O=C(Cl)CC(F)F,O=C(Cl)[CH-]C(F)F,334.9
4-methoxyphenyl,COc1ccc(CC(=O)Cl)cc1,COc1ccc([CH-]C(=O)Cl)cc1,337.9
silyl,O=C(Cl)C[SiH3],O=C(Cl)[CH-][SiH3],338.7
dimethylphosphino,CP(C)CC(=O)Cl,CP(C)[CH-]C(=O)Cl,339.9
methoxymethyl,COCCC(=O)Cl,COC[CH-]C(=O)Cl,344.3
aminomethyl,NCCC(=O)Cl,NC[CH-]C(=O)Cl,348.2
cyclopropyl,O=C(Cl)CC1CC1,O=C(Cl)[CH-]C1CC1,349.5
dimethylamino,CN(C)CC(=O)Cl,CN(C)[CH-]C(=O)Cl,349.9